Conformers (computed, gas phase, atoms numbered as in the SMILES, hydrogens last, from a machine-learned potential, ±0.004 eV)

**CC[C@@H]1C[C@H](P(C)C)[C@@](C=O)([C@@](N)(OC(F)(F)F)[C@@H](N)O)S1**

conformer	shape	energy above the lowest (eV)
1	C1-C2-C3-C4 -179°; C4-C5-P6-C7 -12°; C5-C9-C10-O11 5°; C5-C9-C12-N13 -91°; C9-C12-N13-H39 -177°	0.000
2	C1-C2-C3-C4 -180°; C4-C5-P6-C7 89°; C5-C9-C10-O11 -3°; C5-C9-C12-N13 60°; C9-C12-N13-H39 37°	0.054
3	C1-C2-C3-C4 -66°; C4-C5-P6-C7 133°; C5-C9-C10-O11 155°; C5-C9-C12-N13 169°; C9-C12-N13-H39 173°; hydrogen bond N13-H···O11 2.05 Å	0.130
4	C1-C2-C3-C4 179°; C4-C5-P6-C7 -4°; C5-C9-C10-O11 147°; C5-C9-C12-N13 -46°; C9-C12-N13-H39 -52°; hydrogen bond O21-H···O11 1.90 Å	0.246
5	C1-C2-C3-C4 -66°; C4-C5-P6-C7 -34°; C5-C9-C10-O11 101°; C5-C9-C12-N13 57°; C9-C12-N13-H39 -178°	0.252

**CCC[Si](C)(C)[C@@]1(Br)[C@H](N)[C@@H]1SC1CCCC1**

conformer	shape	energy above the lowest (eV)
1	C1-C2-C3-Si4 -179°; C2-C3-Si4-C5 66°; C3-Si4-C7-Br8 -57°; C7-C9-N10-H32 -45°; C9-C11-S12-C13 80°	0.000
2	C1-C2-C3-Si4 -179°; C2-C3-Si4-C5 -57°; C3-Si4-C7-Br8 -60°; C7-C9-N10-H32 -42°; C9-C11-S12-C13 -147°	0.029
3	C1-C2-C3-Si4 179°; C2-C3-Si4-C5 59°; C3-Si4-C7-Br8 -179°; C7-C9-N10-H32 -45°; C9-C11-S12-C13 81°	0.037
4	C1-C2-C3-Si4 64°; C2-C3-Si4-C5 44°; C3-Si4-C7-Br8 -49°; C7-C9-N10-H32 -53°; C9-C11-S12-C13 97°	0.038
5	C1-C2-C3-Si4 -178°; C2-C3-Si4-C5 64°; C3-Si4-C7-Br8 82°; C7-C9-N10-H32 -51°; C9-C11-S12-C13 96°	0.048